# Calculated bonds broken and formed (isolated molecules, 298.15 K, bond dissociation enthalpies in kcal/mol, machine-learned potential, ±0.6 kcal/mol)

CC(C)(C)c1cccc(C(=O)OCCl)c1 + N -> Nc1cccc(C(=O)OCCl)c1 + CC(C)C
Broken: C-C in CC(C)(C)c1cccc(C(=O)OCCl)c1 99.2, N-H in N 107.2
Formed: C-N in Nc1cccc(C(=O)OCCl)c1 104.9, C-H in CC(C)C 96.8
ΔH = 206.4 - 201.7 = 4.7 kcal/mol